## Reaction thermochemistry, computed (gas phase, 298.15 K, ±0.03 eV)

| reaction | reaction enthalpy (eV) | ΔG (eV) |
| --- | --- | --- |
| C=Cc1nc(N)co1 + water (O) → Nc1coc(CCO)n1 | -0.403 | 0.088 |
| C=Cc1nc(N)co1 + hydrogen chloride (Cl) → CC(Cl)c1nc(N)co1 | -0.530 | -0.076 |
| C=Cc1nc(N)co1 + methane (C) → ethylene (C=C) + Cc1nc(N)co1 | 0.274 | 0.211 |
| C=Cc1nc(N)co1 + water (O) → CC(O)c1nc(N)co1 | -0.402 | 0.073 |
| N#Cc1cnc(O)nc1 + chlorine (ClCl) → N#Cc1cnc(O)nc1Cl + hydrogen chloride (Cl) | -1.247 | -1.223 |
| N#Cc1cnc(O)nc1 + water (O) → NC(=O)c1cnc(O)nc1 | -0.823 | -0.337 |
| N#Cc1cnc(O)nc1 + methane (C) → hydrogen cyanide (C#N) + Cc1cnc(O)nc1 | 0.292 | 0.244 |
| N#Cc1cnc(O)nc1 + nitric acid (O[N+](=O)[O-]) → N#Cc1cnc(O)nc1[N+](=O)[O-] + water (O) | -0.879 | -0.825 |
| CC(N)C(=O)NCCl + water (O) → alanine (CC(N)C(=O)O) + NCCl | 0.181 | 0.113 |
| CC(N)C(=O)NCCl + chlorine (ClCl) → CC(N)(Cl)C(=O)NCCl + hydrogen chloride (Cl) | -1.334 | -1.301 |
| CC(N)C(=O)NCCl + water (O) → CC(N)C(=O)NCO + hydrogen chloride (Cl) | 0.056 | 0.095 |
| CC(N)C(=O)NCCl + chlorine (ClCl) → CC(N)C(=O)NC(Cl)Cl + hydrogen chloride (Cl) | -1.130 | -1.102 |
| C=CC(C)(C)CC(C)C + hydrogen chloride (Cl) → CC(C)CC(C)(C)CCCl | -0.598 | -0.124 |
| C=CC(C)(C)CC(C)C + hydrogen bromide (Br) → CC(C)CC(C)(C)CCBr | -0.680 | -0.208 |
| C=CC(C)(C)CC(C)C + hydrogen bromide (Br) → CC(C)CC(C)(C)C(C)Br | -0.775 | -0.289 |
| C=CC(C)(C)CC(C)C + bromine (BrBr) → CC(C)CC(C)(C)C(Br)CBr | -1.115 | -0.603 |
| FC1CC(Cl)CC1F + chlorine (ClCl) → FC1CC(Cl)C(Cl)C1F + hydrogen chloride (Cl) | -1.168 | -1.137 |
| FC1CC(Cl)CC1F → FC1C=CCC1F + hydrogen chloride (Cl) | 0.607 | 0.138 |
| FC1CC(Cl)CC1F + chlorine (ClCl) → FC1CC(Cl)(Cl)CC1F + hydrogen chloride (Cl) | -1.149 | -1.113 |
| FC1CC(Cl)CC1F + water (O) → OC1CC(F)C(F)C1 + hydrogen chloride (Cl) | 0.153 | 0.186 |
| C=CCC1C2C=CC21 + 1,3-butadiene (C=CC=C) → C1=CCC(CC2C3C=CC32)CC1 | -1.720 | -1.070 |
| C=CCC1C2C=CC21 + chlorine (ClCl) → C=CC(Cl)C1C2C=CC21 + hydrogen chloride (Cl) | -1.296 | -1.273 |
| C=CCC1C2C=CC21 + hydrogen ([H][H]) → C=CCC1CC=CC1 | -3.017 | -2.644 |
| C=CCC1C2C=CC21 + water (O) → C=CCC1C2CC(O)C12 | -1.003 | -0.519 |
| O=C(F)C[N+](=O)[O-] + chlorine (ClCl) → O=C(F)C(Cl)[N+](=O)[O-] + hydrogen chloride (Cl) | -0.899 | -0.863 |
| O=C(F)C[N+](=O)[O-] + methane (C) → CC(=O)F + nitromethane (C[N+](=O)[O-]) | -0.282 | -0.394 |
| O=C(F)C[N+](=O)[O-] + methane (C) → CC[N+](=O)[O-] + O=CF | -0.003 | -0.084 |
| O=C(F)C[N+](=O)[O-] + 3 hydrogen ([H][H]) → NCC(=O)F + 2 water (O) | -4.904 | -4.755 |
| O=C1CCCN1[N+](=O)[O-] + chlorine (ClCl) → O=C1CCC(Cl)N1[N+](=O)[O-] + hydrogen chloride (Cl) | -1.272 | -1.244 |
| O=C1CCCN1[N+](=O)[O-] + chlorine (ClCl) → O=C1CC(Cl)CN1[N+](=O)[O-] + hydrogen chloride (Cl) | -1.201 | -1.182 |